# Geometry (calculated, gas phase, Å, at the energy minimum)

## O=C(Nc1cccc(O)n1)N[C@H]1C[C@H]2OCCC[C@@H]21, C13H17N3O3

Rotational constants (GHz): 0.844, 0.171, 0.150

36
C13H17N3O3
C -3.39 -1.56 2.02
O -2.87 -2.75 2.37
H -5.36 -2.13 2.65
H -0.67 -0.40 1.03
H 3.72 1.06 -3.64
C 1.26 0.35 0.45
C 3.14 0.43 -2.96
O 3.53 -1.43 -1.34
C -4.42 0.85 1.31
H 2.36 -1.24 1.69
H 1.13 -0.41 -1.52
H 3.04 1.98 -1.42
C 2.36 1.29 -1.95
C 2.91 -0.58 -0.41
N -2.22 1.49 0.62
C 4.12 -0.57 -2.32
H -1.93 -2.71 2.16
C 1.81 0.27 -0.99
H 1.75 1.15 1.02
H -4.79 1.82 1.01
H 3.68 0.07 0.03
H 1.60 1.89 -2.44
H 2.42 -0.12 -3.57
H 4.54 -1.22 -3.08
C 1.96 -1.02 0.70
C -5.25 -0.11 1.85
H 4.94 -0.02 -1.84
H -6.30 0.11 1.99
N -0.16 0.39 0.67
C -3.06 0.53 1.15
H -2.64 2.37 0.37
N -2.56 -0.66 1.50
O -0.34 2.53 -0.07
C -4.75 -1.35 2.22
H 1.31 -1.83 0.36
C -0.84 1.51 0.38

## O=C(Nc1cccc(O)n1)N[C@H]1C[C@@H]2OCCC[C@@H]12, C13H17N3O3

Rotational constants (GHz): 0.693, 0.204, 0.180

36
C13H17N3O3
N 0.79 2.23 0.99
H 2.94 3.62 1.52
H 0.81 2.79 1.83
O 3.02 0.90 -2.83
H -0.76 -1.25 1.91
H -3.30 -1.20 0.23
H 4.96 3.70 0.08
H 5.00 2.37 -2.05
C -1.84 -0.75 -1.71
H -1.73 -3.43 2.65
O -1.86 -3.17 -0.73
C -1.82 -1.44 1.75
C -0.47 1.62 0.84
C -1.52 -3.71 0.55
H 0.13 0.80 -0.91
N 1.93 1.56 -0.94
H -2.70 1.00 -0.52
O -1.32 1.82 1.68
H -1.87 -4.74 0.55
C 2.99 3.06 0.60
C -2.23 -1.01 0.37
C 1.91 2.27 0.19
H -3.20 -3.09 1.74
N -0.63 0.85 -0.25
H -2.84 -0.90 -2.13
H -0.41 -1.76 -0.47
C -1.92 0.24 -0.50
C 3.02 1.62 -1.69
C -2.11 -2.95 1.75
C -1.49 -1.82 -0.68
H -0.42 -3.72 0.63
H -2.37 -0.94 2.55
H 2.18 0.44 -2.88
C 4.15 2.37 -1.39
C 4.11 3.10 -0.21
H -1.13 -0.53 -2.50